Conformers of C=CC[C@H](C)S(C)(=O)=O, calculated (isolated molecules, atoms numbered as in the SMILES, hydrogens last, machine-learned potential, ±0.4 kJ/mol):

| conformer | shape | energy above the lowest (kJ/mol) |
| --- | --- | --- |
| 1 | C1-C2-C3-C4 117°; C2-C3-C4-C5 -68°; C3-C4-S6-C7 -175° | 0.0 |
| 2 | C1-C2-C3-C4 118°; C2-C3-C4-C5 -68°; C3-C4-S6-C7 66° | 0.9 |
| 3 | C1-C2-C3-C4 118°; C2-C3-C4-C5 -66°; C3-C4-S6-C7 -65° | 1.8 |
| 4 | C1-C2-C3-C4 -115°; C2-C3-C4-C5 -65°; C3-C4-S6-C7 -65° | 3.2 |
| 5 | C1-C2-C3-C4 -118°; C2-C3-C4-C5 50°; C3-C4-S6-C7 -170° | 3.5 |